Calculated geometry (gas phase, Å, at the energy minimum):

O=C(O)COC(=O)CC(F)(F)F, C5H5F3O4

Rotational constants (GHz): 2.512, 0.408, 0.401

17
C5H5F3O4
O 0.9367 2.1211 -0.9563
C 0.8438 2.3409 0.2174
O 0.7728 3.5678 0.7586
C 0.8052 1.2902 1.3034
O 0.8787 -0.0043 0.7365
C -0.2624 -0.4092 0.1364
O -1.2974 0.1893 0.1910
C -0.0041 -1.6943 -0.6038
C -1.2578 -2.4580 -0.9424
F -2.0448 -1.8041 -1.7911
F -1.9726 -2.7439 0.1483
F -0.9290 -3.6233 -1.5188
H 0.7978 4.1989 0.0287
H 1.6745 1.3998 1.9450
H -0.1015 1.4183 1.8907
H 0.6443 -2.3365 -0.0134
H 0.5159 -1.4529 -1.5302

C=C[P@H]CN, C3H8NP

Rotational constants (GHz): 5.606, 2.924, 2.162

13
C3H8NP
C -1.9154 -0.0778 -0.9819
C -0.6144 0.0186 -1.2712
P 0.5282 1.2584 -0.6022
C 1.4820 0.1908 0.5652
N 0.6375 -0.5049 1.5269
H -2.3784 0.5707 -0.2497
H -2.5507 -0.7991 -1.4784
H -0.1944 -0.6478 -2.0189
H -0.3609 1.7948 0.3552
H 2.1621 0.8545 1.1007
H 2.1027 -0.4639 -0.0595
H -0.0784 -1.0317 1.0430
H 1.1802 -1.1626 2.0708

CNc1ccc([P@](C)CC=O)c(N)c1NC(=O)COC(F)(F)F, C13H17F3N3O3P

Rotational constants (GHz): 0.326, 0.123, 0.095

40
C13H17F3N3O3P
C 0.5009 -4.2600 0.6237
N 0.8631 -3.0118 -0.0143
C 0.1870 -1.8589 0.3201
C -0.9446 -1.8718 1.1512
C -1.6424 -0.7053 1.4017
C -1.2528 0.5293 0.8777
P -2.1401 2.0760 1.2319
C -2.5032 1.9281 3.0206
C -3.8165 1.6415 0.5486
C -4.7505 2.7880 0.7750
O -5.5816 2.8175 1.6522
C -0.1164 0.5570 0.0504
N 0.3026 1.7262 -0.5909
C 0.5804 -0.6269 -0.2272
N 1.6173 -0.5207 -1.1933
C 2.8801 -0.9696 -1.0933
O 3.3295 -1.6489 -0.1816
C 3.8017 -0.6240 -2.2503
O 3.2309 0.3072 -3.1814
C 3.6583 1.5732 -3.0551
F 4.9645 1.6966 -3.2860
F 3.4414 2.0589 -1.8213
F 3.0017 2.3199 -3.9175
H 0.5675 -4.2202 1.7156
H -0.5140 -4.5449 0.3504
H 1.1747 -5.0325 0.2638
H 1.8615 -2.8644 -0.0856
H -1.2766 -2.7973 1.5943
H -2.5129 -0.7588 2.0428
H -3.1636 2.7436 3.3132
H -1.5709 2.0200 3.5753
H -2.9834 0.9853 3.2788
H -3.6782 1.4799 -0.5218
H -4.2062 0.7400 1.0209
H -4.6142 3.6554 0.1052
H -0.1524 2.5529 -0.2307
H 1.3044 1.8419 -0.6224
H 1.4103 0.0576 -1.9948
H 4.0088 -1.5323 -2.8089
H 4.7340 -0.2478 -1.8368

COc1cccc(Cc2ccccc2)c1, C14H14O

Rotational constants (GHz): 1.005, 0.374, 0.314

29
C14H14O
C 3.1845 1.3800 -0.4793
O 2.3731 2.4981 -0.1768
C 1.0275 2.3074 -0.2126
C 0.2502 3.4260 0.1023
C -1.1277 3.3211 0.0956
C -1.7471 2.1112 -0.2236
C -0.9784 1.0010 -0.5406
C -1.6253 -0.3128 -0.9109
C -1.0660 -1.4885 -0.1495
C -0.4859 -2.5660 -0.8130
C 0.0362 -3.6447 -0.1023
C -0.0177 -3.6545 1.2850
C -0.5958 -2.5807 1.9584
C -1.1127 -1.5075 1.2461
C 0.4180 1.1009 -0.5318
H 3.0139 0.5657 0.2269
H 4.2098 1.7241 -0.3967
H 3.0005 1.0225 -1.4939
H 0.7481 4.3517 0.3507
H -1.7291 4.1844 0.3437
H -2.8263 2.0367 -0.2247
H -2.6994 -0.2372 -0.7326
H -1.4962 -0.4911 -1.9806
H -0.4424 -2.5619 -1.8946
H 0.4842 -4.4723 -0.6343
H 0.3882 -4.4885 1.8396
H -0.6404 -2.5803 3.0385
H -1.5484 -0.6678 1.7727
H 1.0044 0.2231 -0.7617

O=CCCP(=O)(O)O, C3H7O4P

Rotational constants (GHz): 3.108, 1.312, 1.181

15
C3H7O4P
O -1.1091 0.8727 1.7217
C -0.6460 1.6917 0.9575
C 0.3727 1.4022 -0.1001
C 0.9402 -0.0125 -0.0926
P -0.3034 -1.2591 -0.4969
O -1.2353 -0.7830 -1.5188
O -0.8928 -1.7477 0.8775
O 0.5203 -2.5486 -0.9179
H -0.9820 2.7386 1.0178
H -0.1123 1.6122 -1.0583
H 1.1666 2.1457 0.0089
H 1.4042 -0.2537 0.8634
H 1.7104 -0.0863 -0.8598
H -1.1335 -0.9761 1.4173
H 0.2998 -2.7962 -1.8198

COC(=O)[C@H]1CC[C@]2(O)C[C@H](OC)C[C@H]2[C@H]1CC(=O)c1cnns1, C16H22N2O5S

Rotational constants (GHz): 0.347, 0.131, 0.115

46
C16H22N2O5S
C -2.2356 0.1452 4.3688
O -1.8997 -0.5814 3.1792
C -1.9864 0.1302 2.0514
O -2.3947 1.2676 2.0084
C -1.4665 -0.6348 0.8621
C -2.3299 -0.3642 -0.3727
C -1.8334 -1.1468 -1.5870
C -0.3721 -0.8335 -1.8541
O -0.2195 0.5534 -2.2004
C 0.3463 -1.6946 -2.8848
C 1.8405 -1.6151 -2.5194
O 2.3384 -2.9433 -2.5092
C 3.7473 -2.9936 -2.4989
C 1.9002 -0.9447 -1.1270
C 0.4729 -1.0739 -0.6049
C 0.0301 -0.2884 0.6285
C 0.2734 1.2182 0.5514
C 0.4168 1.8664 1.9078
O 0.6862 1.2514 2.9208
C 0.2633 3.3386 1.9632
C -0.0712 4.2344 0.9777
N -0.1204 5.5315 1.3869
N 0.1570 5.6823 2.6401
S 0.4967 4.2241 3.3871
H -2.1303 -0.5644 5.1809
H -1.5492 0.9785 4.4953
H -3.2547 0.5174 4.3087
H -1.5115 -1.6977 1.1091
H -3.3634 -0.6338 -0.1520
H -2.3281 0.7034 -0.5902
H -1.9350 -2.2203 -1.4076
H -2.4391 -0.9088 -2.4654
H -0.6023 0.6756 -3.0726
H 0.0393 -2.7366 -2.7872
H 0.1411 -1.3770 -3.9075
H 2.4074 -1.0353 -3.2541
H 4.1613 -2.4956 -3.3811
H 4.1672 -2.5245 -1.6054
H 4.0307 -4.0419 -2.5128
H 2.1849 0.1009 -1.2342
H 2.6295 -1.4337 -0.4828
H 0.3189 -2.1318 -0.3615
H 0.5919 -0.6597 1.4882
H -0.5079 1.7240 -0.0099
H 1.2037 1.4301 0.0178
H -0.2943 4.0023 -0.0506